Calculated bond strengths (isolated molecules, 298.15 K, some bonds left out, ±0.5 kcal/mol)

C=CC(C)CCC=O:

bond,radicals formed,bond dissociation enthalpy (kcal/mol)
C-C,vinyl radical ([CH]=C) + C[CH]CCC=O,99.6
C-C,C=C[CH]CCC=O + methyl radical ([CH3]),75.6
C-C,C=C[CH]C + [CH2]CC=O,74.1
C-C,[CH2]C(C)C=C + [CH2]C=O,83.8
C-C,[CH2]CC(C)C=C + formyl radical ([CH]=O),84.1
C-H,[CH]=CC(C)CCC=O + hydrogen atom ([H]),111.7
C-H,C=[C]C(C)CCC=O + hydrogen atom ([H]),107.8
C-H,C=C[C](C)CCC=O + hydrogen atom ([H]),83.8
C-H,[CH2]C(C=C)CCC=O + hydrogen atom ([H]),102.0
C-H,C=CC(C)[CH]CC=O + hydrogen atom ([H]),99.9
C-H,C=CC(C)C[CH]C=O + hydrogen atom ([H]),90.9
C-H,C=CC(C)CC[C]=O + hydrogen atom ([H]),89.3

COCC=C[N+](=O)[O-]:

bond,radicals formed,bond dissociation enthalpy (kcal/mol)
C-O,methyl radical ([CH3]) + [O]CC=C[N+](=O)[O-],85.2
C-O,methoxy radical (C[O]) + [CH2]C=C[N+](=O)[O-],69.9
C-C,[CH2]OC + [CH]=C[N+](=O)[O-],101.2
C-H,[CH2]OCC=C[N+](=O)[O-] + hydrogen atom ([H]),97.2
C-H,CO[CH]C=C[N+](=O)[O-] + hydrogen atom ([H]),77.6
C-H,COC[C]=C[N+](=O)[O-] + hydrogen atom ([H]),112.4
C-H,COCC=[C][N+](=O)[O-] + hydrogen atom ([H]),118.0
C-N,[CH]=CCOC + O=[N+][O-],72.8

NC([SiH3])C(=O)O:

bond,radicals formed,bond dissociation enthalpy (kcal/mol)
C-N,amino radical ([NH2]) + O=C(O)[CH][SiH3],78.9
C-Si,N[CH]C(=O)O + [SiH3],64.2
C-C,N[CH][SiH3] + O=[C]O,80.5
C-O,NC([SiH3])[C]=O + hydroxyl radical ([OH]),108.4
N-H,[NH]C([SiH3])C(=O)O + hydrogen atom ([H]),96.8
C-H,N[C]([SiH3])C(=O)O + hydrogen atom ([H]),75.9
Si-H,NC([SiH2])C(=O)O + hydrogen atom ([H]),92.7